# Electron affinities of radicals (computed, isolated molecules, 298.15 K, from a machine-learned potential, ±0.02 eV)

radical: anion; electron affinity (eV)
CSC1CO[C](C#N)C1: CSC1CO[C-](C#N)C1; 1.278
COC(=O)[C]1CCC(c2ccc(C#N)cc2)C1: COC(=O)[C-]1CCC(c2ccc(C#N)cc2)C1; 1.832